**Calculated vibrations (gas phase, harmonic)**

CC(=O)OCOC(=O)[C@@H](O)C=O, C6H8O6

Frequencies (harmonic, cm-1): 37, 49, 78, 87, 100, 105, 143, 220, 236, 286, 342, 363, 379, 413, 429, 512, 548, 604, 679, 695, 747, 846, 896, 1008, 1020, 1024, 1068, 1073, 1096, 1148, 1185, 1213, 1255, 1296, 1310, 1327, 1397, 1409, 1427, 1447, 1480, 1487, 1518, 1784, 1805, 1818, 2974, 3065, 3080, 3117, 3146, 3186, 3197, 3741
Zero-point energy: 388.2 kJ/mol
Entropy at 298.15 K (vibrations below 60 cm^-1 counted as 60): 469.7 J/(mol K)
Rotational constants (GHz): 1.481, 0.732, 0.588

CC(=O)OCOC(=O)[C@@H](O)OC(C)=O, C7H10O7

Frequencies (harmonic, cm-1): 35, 51, 57, 67, 78, 94, 97, 116, 159, 172, 196, 278, 305, 310, 339, 394, 418, 466, 504, 541, 597, 610, 634, 673, 726, 830, 848, 877, 965, 1017, 1025, 1037, 1054, 1074, 1074, 1131, 1166, 1167, 1229, 1276, 1284, 1307, 1346, 1390, 1410, 1414, 1449, 1472, 1480, 1482, 1487, 1490, 1516, 1793, 1821, 1821, 3064, 3068, 3099, 3125, 3144, 3147, 3178, 3182, 3185, 3780
Zero-point energy: 476.3 kJ/mol
Entropy at 298.15 K (vibrations below 60 cm^-1 counted as 60): 524.4 J/(mol K)
Rotational constants (GHz): 1.092, 0.493, 0.387

CC(C)(C)[C@@H](O)C(=O)OCC(N)=O, C8H15NO4

Frequencies (harmonic, cm-1): 29, 34, 47, 79, 100, 138, 204, 229, 240, 262, 272, 274, 281, 293, 341, 356, 378, 390, 410, 442, 508, 525, 544, 578, 668, 679, 771, 817, 887, 924, 954, 957, 967, 988, 1026, 1038, 1049, 1057, 1106, 1133, 1218, 1257, 1260, 1261, 1275, 1310, 1353, 1368, 1401, 1405, 1418, 1432, 1459, 1485, 1489, 1493, 1498, 1511, 1514, 1529, 1619, 1780, 1788, 3026, 3032, 3034, 3039, 3090, 3099, 3103, 3106, 3123, 3124, 3141, 3146, 3611, 3751, 3752
Zero-point energy: 617.7 kJ/mol
Entropy at 298.15 K (vibrations below 60 cm^-1 counted as 60): 508.1 J/(mol K)
Rotational constants (GHz): 1.458, 0.432, 0.374

CC(C)(C)[C@@H](O)C(=O)OCCO, C8H16O4

Frequencies (harmonic, cm-1): 34, 45, 65, 92, 138, 161, 215, 242, 250, 271, 288, 296, 307, 343, 354, 364, 391, 407, 413, 447, 512, 558, 688, 777, 816, 871, 904, 922, 956, 957, 969, 991, 1043, 1050, 1057, 1109, 1129, 1131, 1219, 1239, 1259, 1264, 1276, 1278, 1316, 1354, 1389, 1400, 1403, 1408, 1432, 1439, 1463, 1485, 1494, 1498, 1504, 1507, 1510, 1514, 1529, 1782, 3027, 3031, 3033, 3035, 3053, 3071, 3100, 3103, 3107, 3114, 3116, 3122, 3132, 3135, 3758, 3830
Zero-point energy: 635.8 kJ/mol
Entropy at 298.15 K (vibrations below 60 cm^-1 counted as 60): 488.8 J/(mol K)
Rotational constants (GHz): 1.458, 0.574, 0.474

CC(C)(C)[C@@H](O)C(=O)OCCc1ccccc1, C14H20O3

Frequencies (harmonic, cm-1): 22, 35, 51, 58, 87, 102, 135, 183, 216, 233, 240, 260, 271, 283, 315, 339, 353, 380, 393, 400, 411, 417, 440, 481, 493, 556, 584, 628, 675, 709, 746, 757, 784, 817, 860, 864, 908, 926, 952, 954, 966, 966, 983, 989, 1006, 1019, 1045, 1049, 1052, 1057, 1068, 1119, 1130, 1174, 1202, 1218, 1228, 1246, 1261, 1264, 1276, 1298, 1314, 1333, 1354, 1357, 1391, 1399, 1405, 1420, 1432, 1461, 1480, 1484, 1490, 1494, 1495, 1499, 1510, 1512, 1526, 1535, 1633, 1655, 1769, 3029, 3031, 3034, 3036, 3039, 3084, 3097, 3102, 3105, 3106, 3119, 3137, 3138, 3145, 3170, 3172, 3186, 3196, 3207, 3744
Zero-point energy: 836.0 kJ/mol
Entropy at 298.15 K (vibrations below 60 cm^-1 counted as 60): 551.9 J/(mol K)
Rotational constants (GHz): 0.721, 0.346, 0.278

CC(C)(C)[C@@H](O)C(=O)OCN, C7H15NO3

Frequencies (harmonic, cm-1): 23, 58, 87, 98, 154, 201, 232, 248, 262, 283, 296, 347, 354, 369, 389, 395, 423, 443, 475, 558, 681, 770, 802, 825, 905, 928, 934, 955, 956, 966, 985, 1049, 1057, 1127, 1199, 1221, 1259, 1261, 1265, 1278, 1318, 1354, 1389, 1400, 1405, 1418, 1432, 1466, 1484, 1491, 1496, 1510, 1513, 1518, 1527, 1681, 1764, 3030, 3031, 3035, 3041, 3098, 3100, 3102, 3106, 3121, 3128, 3138, 3159, 3541, 3632, 3742
Zero-point energy: 593.9 kJ/mol
Entropy at 298.15 K (vibrations below 60 cm^-1 counted as 60): 466.5 J/(mol K)
Rotational constants (GHz): 1.778, 0.692, 0.586